# Conformers of CC[C@H]1CNC[C@@H]2[C@](OC)(OC(C)=O)CCC[C@]12C(=O)O, calculated (isolated molecules, atoms numbered as in the SMILES, hydrogens last, from a machine-learned potential, ±0.1 kcal/mol)

{"conformer": "1", "shape": "C1-C2-C3-C4 52°; C7-C8-O9-C10 176°; C7-C8-O11-C12 59°; C8-O11-C12-C13 176°; C17-C18-C19-O20 -23°; C2 on C3 axial; C8 on C7 equatorial; C17 on C18 axial; C19 on C18 equatorial; C6 on C7 axial; O9 on C8 axial; O11 on C8 equatorial; C19 on C18 axial; C3 on C18 equatorial", "energy_above_the_lowest_kcal_per_mol": 0.00}
{"conformer": "2", "shape": "C1-C2-C3-C4 53°; C7-C8-O9-C10 -76°; C7-C8-O11-C12 180°; C8-O11-C12-C13 178°; C17-C18-C19-O20 -28°; C2 on C3 axial; C8 on C7 equatorial; C17 on C18 axial; C19 on C18 equatorial; C6 on C7 axial; O9 on C8 axial; O11 on C8 equatorial; C19 on C18 axial; C3 on C18 equatorial", "energy_above_the_lowest_kcal_per_mol": 0.03}
{"conformer": "3", "shape": "C1-C2-C3-C4 140°; C7-C8-O9-C10 175°; C7-C8-O11-C12 59°; C8-O11-C12-C13 177°; C17-C18-C19-O20 -20°; C2 on C3 axial; C8 on C7 equatorial; C17 on C18 axial; C19 on C18 equatorial; C6 on C7 axial; O9 on C8 axial; O11 on C8 equatorial; C19 on C18 axial; C3 on C18 equatorial", "energy_above_the_lowest_kcal_per_mol": 0.83}
{"conformer": "4", "shape": "C1-C2-C3-C4 52°; C7-C8-O9-C10 178°; C7-C8-O11-C12 60°; C8-O11-C12-C13 175°; C17-C18-C19-O20 156°; C2 on C3 axial; C8 on C7 equatorial; C17 on C18 axial; C19 on C18 equatorial; C6 on C7 axial; O9 on C8 axial; O11 on C8 equatorial; C19 on C18 axial; C3 on C18 equatorial", "energy_above_the_lowest_kcal_per_mol": 1.39}
{"conformer": "5", "shape": "C1-C2-C3-C4 73°; C7-C8-O9-C10 176°; C7-C8-O11-C12 58°; C8-O11-C12-C13 179°; C17-C18-C19-O20 -8°", "energy_above_the_lowest_kcal_per_mol": 1.51}